**Vibrations (calculated, isolated molecules, harmonic)**

**NC(=O)[C@@H]1CCN(C(N)=O)C(=O)C1, C7H11N3O3**

Vibrational wavenumbers, cm⁻¹: 30, 44, 71, 99, 143, 170, 182, 240, 265, 312, 335, 375, 418, 454, 470, 513, 570, 592, 612, 634, 662, 702, 718, 768, 788, 832, 927, 943, 956, 1032, 1045, 1092, 1116, 1134, 1146, 1192, 1213, 1249, 1280, 1302, 1324, 1346, 1361, 1372, 1387, 1439, 1449, 1474, 1500, 1529, 1586, 1628, 1722, 1768, 1783, 3031, 3049, 3053, 3060, 3105, 3120, 3141, 3521, 3609, 3722, 3752
Zero-point energy: 511 kJ/mol
Entropy at 298.15 K (vibrations below 60 cm^-1 counted as 60): 466.5 J/(mol K)
Rotational constants (GHz): 1.894, 0.440, 0.382

**NC(=O)[C@@H]1CCN(Cc2ccccc2)C(=O)C1, C13H16N2O2**

Vibrational wavenumbers, cm⁻¹: 17, 34, 36, 43, 74, 78, 166, 206, 238, 274, 281, 308, 361, 378, 399, 410, 440, 487, 500, 522, 572, 591, 608, 627, 629, 700, 711, 726, 746, 776, 830, 842, 864, 897, 912, 936, 963, 988, 992, 1008, 1016, 1019, 1050, 1077, 1097, 1102, 1114, 1135, 1173, 1187, 1198, 1202, 1234, 1237, 1260, 1296, 1324, 1332, 1340, 1354, 1364, 1380, 1386, 1391, 1407, 1477, 1483, 1489, 1496, 1503, 1533, 1542, 1634, 1636, 1654, 1704, 1753, 3012, 3043, 3052, 3053, 3067, 3072, 3109, 3127, 3130, 3168, 3174, 3186, 3196, 3207, 3602, 3738
Zero-point energy: 728 kJ/mol
Entropy at 298.15 K (vibrations below 60 cm^-1 counted as 60): 521.5 J/(mol K)
Rotational constants (GHz): 1.099, 0.256, 0.238

**NC(=O)[C@@H]1CCNC(=O)C1, C6H10N2O2**

Vibrational wavenumbers, cm⁻¹: 46, 76, 118, 187, 285, 290, 348, 389, 440, 466, 524, 537, 594, 618, 687, 705, 744, 789, 849, 893, 954, 971, 1023, 1068, 1101, 1121, 1135, 1184, 1228, 1256, 1322, 1332, 1339, 1372, 1384, 1404, 1420, 1479, 1495, 1502, 1539, 1640, 1747, 1755, 3025, 3055, 3056, 3073, 3094, 3117, 3129, 3597, 3600, 3734
Zero-point energy: 442 kJ/mol
Entropy at 298.15 K (vibrations below 60 cm^-1 counted as 60): 397.3 J/(mol K)
Rotational constants (GHz): 2.051, 1.200, 0.974

**NC(=O)N1CC[C@@H](Cc2ccccc2)CC1=O, C13H16N2O2**

Vibrational wavenumbers, cm⁻¹: 29, 33, 47, 65, 70, 112, 170, 204, 224, 255, 305, 351, 362, 382, 400, 411, 439, 480, 490, 541, 566, 601, 629, 635, 655, 701, 712, 718, 763, 788, 832, 833, 859, 879, 929, 942, 954, 987, 1006, 1015, 1019, 1032, 1050, 1074, 1113, 1114, 1136, 1150, 1173, 1191, 1199, 1200, 1216, 1235, 1271, 1294, 1304, 1332, 1335, 1352, 1356, 1368, 1369, 1396, 1415, 1447, 1468, 1487, 1493, 1496, 1529, 1533, 1585, 1632, 1654, 1718, 1783, 3008, 3022, 3026, 3034, 3054, 3072, 3094, 3105, 3141, 3165, 3170, 3186, 3196, 3208, 3522, 3723
Zero-point energy: 727 kJ/mol
Entropy at 298.15 K (vibrations below 60 cm^-1 counted as 60): 518.7 J/(mol K)
Rotational constants (GHz): 1.197, 0.205, 0.189